**Bonds broken and formed, calculated (gas phase, 298.15 K, bond dissociation enthalpies in kcal/mol, from a machine-learned potential, ±0.6 kcal/mol)**

Nc1ccc(S)nc1 + BrBr (bromine) → NBr + Sc1ccc(Br)cn1
Broken: N-C in Nc1ccc(S)nc1 104.2, Br-Br in BrBr (bromine) 46.0
Formed: N-Br in NBr 52.1, C-Br in Sc1ccc(Br)cn1 82.3
ΔH = 150.2 - 134.4 = 15.8 kcal/mol

O=C(O)c1ccc(C(=O)O)nc1 + ClCl (chlorine) → O=C(O)Cl + O=C(O)c1ccc(Cl)cn1
Broken: C-C in O=C(O)c1ccc(C(=O)O)nc1 106.3, Cl-Cl in ClCl (chlorine) 57.8
Formed: C-Cl in O=C(O)Cl 84.1, C-Cl in O=C(O)c1ccc(Cl)cn1 96.6
ΔH = 164.1 - 180.7 = -16.6 kcal/mol

O=C(O)c1ccc(C(F)(F)F)cn1 + O (water) → OO (hydrogen peroxide) + O=Cc1ccc(C(F)(F)F)cn1
Broken: O-C in O=C(O)c1ccc(C(F)(F)F)cn1 112.8, O-H in O (water) 118.6
Formed: O-O in OO (hydrogen peroxide) 50.1, C-H in O=Cc1ccc(C(F)(F)F)cn1 93.8
ΔH = 231.4 - 143.9 = 87.5 kcal/mol